# Tautomers, calculated (gas phase, 298.15 K, ±1.7 kJ/mol)

| tautomer A | tautomer B | ΔH (A to B) (kJ/mol) | ΔG (A to B) (kJ/mol) |
| --- | --- | --- | --- |
| CC#CC(C)OC(C)=O | C=C(O)OC(C)C#CC | 107.3 | 110.3 |